Distorted molecules: computed positions (bohr) and forces (hartree/bohr, ±0.00018); atoms in the order of the SMILES, hydrogens last

# OC/C=C\[C@@H]1C[C@H]1c1ccncc1

Energy above the relaxed shape: 0.3225 hartree

{"atoms": ["O", "C", "C", "C", "C", "C", "C", "C", "C", "C", "N", "C", "C", "H", "H", "H", "H", "H", "H", "H", "H", "H", "H", "H", "H", "H"],
 "positions": [[5.666, -0.206, 6.835], [4.946, 0.116, 3.746], [4.558, -2.714, 2.782], [2.102, -2.885, 1.401], [0.098, -1.522, 1.613], [-2.402, -2.63, 1.169], [-1.121, -1.632, -1.156], [-2.156, 0.914, -2.526], [-3.122, 2.711, -1.133], [-3.854, 4.728, -2.363], [-3.834, 5.273, -4.928], [-2.893, 3.091, -6.076], [-1.9, 0.724, -4.798], [4.347, -1.139, 7.529], [3.384, 1.176, 3.705], [6.93, 0.193, 3.294], [6.278, -4.35, 2.83], [2.087, -4.789, 0.561], [0.323, 0.174, 2.221], [-2.784, -4.448, 1.488], [-4.312, -1.345, 2.173], [-0.922, -2.916, -2.861], [-3.324, 2.746, 1.135], [-4.568, 6.343, -1.313], [-2.781, 3.611, -8.235], [-1.196, -0.361, -6.513]],
 "forces": [[0.0096, 0.0302, -0.0602], [0.0972, -0.1518, 0.0791], [-0.0584, 0.0245, -0.0321], [0.2404, -0.1573, 0.0589], [-0.1073, -0.0141, -0.0789], [-0.0688, 0.1113, 0.0211], [-0.0597, 0.0323, -0.0249], [0.0556, -0.1624, 0.2114], [-0.024, 0.0359, 0.1094], [-0.0416, 0.1086, -0.0216], [0.0315, -0.0951, 0.0144], [-0.0024, 0.053, -0.0346], [-0.0162, 0.0869, -0.297], [-0.0275, -0.0191, 0.0102], [-0.0416, 0.0521, -0.0139], [-0.0028, 0.0434, -0.0138], [-0.0552, 0.0554, -0.0067], [-0.014, 0.0101, -0.0031], [-0.0001, 0.1094, 0.0421], [-0.0049, -0.0719, 0.0065], [0.0619, -0.0361, -0.0359], [0.021, 0.0034, 0.0381], [0.0079, -0.008, -0.0602], [-0.001, -0.0021, 0.0034], [0.0022, -0.03, 0.0401], [-0.0017, -0.0087, 0.0484]]}

Bond to hydrogen, length, relaxed length, force on H away from its neighbour:
O1–H14 1.758 1.813 0.0348
C2–H15 1.888 2.062 0.0640
C2–H16 2.036 2.058 0.0020
C3–H17 2.374 2.047 -0.0783
C4–H18 2.081 2.051 -0.0079
C5–H19 1.816 2.042 0.1163
C6–H20 1.885 2.042 0.0714
C6–H21 2.511 2.040 -0.0799
C7–H22 2.144 2.045 -0.0304
C9–H23 2.277 2.044 -0.0608
C10–H24 2.054 2.045 0.0004
C12–H25 2.224 2.047 -0.0458
C13–H26 2.148 2.044 -0.0348

# CC(=O)/C=C/C=C/C=C/C1CC1

Energy above the relaxed shape: 0.2183 hartree

{"atoms": ["C", "C", "O", "C", "C", "C", "C", "C", "C", "C", "C", "C", "H", "H", "H", "H", "H", "H", "H", "H", "H", "H", "H", "H", "H", "H"],
 "positions": [[4.772, -8.093, 3.036], [3.008, -8.312, 0.717], [2.621, -10.592, -0.115], [1.349, -6.476, -0.482], [1.427, -4.033, 0.616], [-0.082, -1.939, -0.286], [0.077, 0.195, 0.703], [-1.685, 2.408, -0.582], [-1.437, 4.736, 0.73], [-3.073, 6.981, -0.244], [-4.333, 6.601, -2.822], [-2.079, 8.583, -2.398], [3.64, -7.461, 4.723], [6.341, -6.721, 2.544], [5.591, -9.57, 3.535], [0.036, -6.989, -1.939], [2.635, -3.673, 2.349], [-1.087, -2.335, -1.801], [1.233, 0.759, 2.234], [-2.58, 1.947, -1.778], [-0.273, 4.942, 2.236], [-4.026, 7.994, 1.355], [-4.156, 5.055, -3.941], [-5.929, 7.914, -2.831], [-0.055, 7.644, -3.356], [-2.267, 10.55, -2.454]],
 "forces": [[-0.0716, 0.1708, -0.0492], [-0.0264, -0.1149, -0.0212], [0.0219, 0.062, 0.0245], [0.0307, 0.0773, 0.0612], [0.0026, -0.0445, -0.0068], [0.0581, -0.1087, 0.028], [-0.0583, 0.1607, -0.0128], [0.2902, 0.1196, 0.3887], [-0.0805, -0.0346, -0.1149], [0.0231, -0.0218, 0.0164], [0.0047, 0.1164, 0.0656], [0.0614, -0.101, -0.0307], [0.0124, 0.0036, -0.0184], [-0.0212, -0.0067, 0.0122], [0.0644, -0.1444, 0.0301], [0.0029, -0.0048, -0.0048], [-0.0129, -0.007, -0.0266], [-0.0531, -0.013, -0.0705], [0.0091, 0.0014, 0.0137], [-0.2219, -0.1012, -0.2921], [0.0343, 0.005, 0.0432], [0.0022, -0.0104, -0.0226], [0.0047, -0.0392, -0.0288], [-0.0092, -0.0235, -0.0125], [-0.06, 0.037, 0.0327], [-0.0078, 0.0221, -0.0045]]}

Bond to hydrogen, length, relaxed length, force on H away from its neighbour:
C1–H13 2.128 2.059 -0.0201
C1–H14 2.142 2.061 -0.0226
C1–H15 1.761 2.050 0.1596
C4–H16 2.027 2.047 0.0028
C5–H17 2.143 2.051 -0.0300
C6–H18 1.861 2.051 0.0889
C7–H19 2.000 2.053 0.0161
C8–H20 1.563 2.049 0.3803
C9–H21 1.915 2.053 0.0554
C10–H22 2.119 2.045 -0.0230
C11–H23 1.917 2.038 0.0489
C11–H24 2.067 2.039 -0.0078
C12–H25 2.428 2.039 -0.0772
C12–H26 1.977 2.038 0.0229